# Acidities of SC1CCCC1 (computed, gas phase, 298.15 K, ±1.8 kJ/mol)

ion formed	atom	deprotonation enthalpy (kJ/mol)
[S-]C1CCCC1	S	1477